Calculated reaction enthalpies from bond strengths (gas phase, 298.15 K, bond dissociation enthalpies in kJ/mol, machine-learned potential, ±2 kJ/mol)

NCc1ccc2ccc(Br)nc2c1 + hydrogen chloride, Cl -> NCl + Cc1ccc2ccc(Br)nc2c1
Broken: N-C in NCc1ccc2ccc(Br)nc2c1 305.1, Cl-H in hydrogen chloride, Cl 431.1
Formed: N-Cl in NCl 256.4, C-H in Cc1ccc2ccc(Br)nc2c1 373.5
ΔH = 736.2 - 629.9 = 106.3 kJ/mol

CN(C)c1ncc[nH]1 + hydrogen peroxide, OO -> water, O + CN(C)c1nc(O)c[nH]1
Broken: H-C in CN(C)c1ncc[nH]1 491.6, O-O in hydrogen peroxide, OO 209.5
Formed: H-O in water, O 496.4, C-O in CN(C)c1nc(O)c[nH]1 490.1
ΔH = 701.1 - 986.5 = -285.4 kJ/mol